Bond strengths, calculated (isolated molecules, 298.15 K, some bonds left out, machine-learned potential, ±2 kJ/mol):

COC(=O)c1cc(C#N)[nH]n1

bond,radicals formed,bond dissociation enthalpy (kJ/mol)
C-O,[CH3] + N#Cc1cc(C([O])=O)n[nH]1,374
C-H,[CH2]OC(=O)c1cc(C#N)[nH]n1 + [H],416
C-O,C[O] + N#Cc1cc([C]=O)n[nH]1,422
N-H,COC(=O)C1=N[N]C(C#N)=C1 + [H],460
C-C,CO[C]=O + N#Cc1c[c]n[nH]1,463
C-H,COC(=O)c1[c]c(C#N)[nH]n1 + [H],516
C-C,COC(=O)c1c[c][nH]n1 + [C]#N,575

COOc1ncccc1C=O

bond,radicals formed,bond dissociation enthalpy (kJ/mol)
O-O,C[O] + [O]c1ncccc1C=O,92
C-O,[CH3] + [O]Oc1ncccc1C=O,304
C-O,CO[O] + O=Cc1[c]nccc1,337
C-H,COOc1ncccc1[C]=O + [H],385
C-C,COOc1[c]cccn1 + [CH]=O,412
C-H,COOc1n[c]ccc1C=O + [H],452
C-H,COOc1nc[c]cc1C=O + [H],480
C-H,COOc1ncc[c]c1C=O + [H],480

CC(=O)C1CCCCC1F

bond,radicals formed,bond dissociation enthalpy (kJ/mol)
C-C,C[C]=O + FC1[CH]CCCC1,348
C-C,[CH3] + O=[C]C1CCCCC1F,357
C-H,CC(=O)[C]1CCCCC1F + [H],383
C-H,[CH2]C(=O)C1CCCCC1F + [H],407
C-H,CC(=O)C1C[CH]CCC1F + [H],415
C-H,CC(=O)C1CCCC[C]1F + [H],415
C-H,CC(=O)C1CC[CH]CC1F + [H],415
C-H,CC(=O)C1[CH]CCCC1F + [H],417
C-H,CC(=O)C1CCC[CH]C1F + [H],422
C-F,CC(=O)C1[CH]CCCC1 + [F],483